Bond strengths (computed, isolated molecules, 298.15 K, ±0.5 kcal/mol):

NC(=O)C1CC(F)CO1

bond	radicals formed	bond dissociation enthalpy (kcal/mol)
C-C	N[C]=O + FC1C[CH]OC1	84.7
C-H	NC(=O)[C]1CC(F)CO1 + hydrogen atom, [H]	86.8
C-H	NC(=O)C1CC(F)[CH]O1 + hydrogen atom, [H]	93.7
C-H	NC(=O)C1[CH]C(F)CO1 + hydrogen atom, [H]	99.7
C-H	NC(=O)C1C[C](F)CO1 + hydrogen atom, [H]	101.5
C-N	amino radical, [NH2] + O=[C]C1CC(F)CO1	102.3
C-F	NC(=O)C1C[CH]CO1 + fluorine atom, [F]	112.9
N-H	[NH]C(=O)C1CC(F)CO1 + hydrogen atom, [H]	116.2

NC(=O)C1CC(O)CO1

bond	radicals formed	bond dissociation enthalpy (kcal/mol)
C-C	N[C]=O + OC1C[CH]OC1	84.6
C-H	NC(=O)[C]1CC(O)CO1 + hydrogen atom, [H]	88.8
C-H	NC(=O)C1CC(O)[CH]O1 + hydrogen atom, [H]	95.1
C-O	NC(=O)C1C[CH]CO1 + hydroxyl radical, [OH]	95.2
C-H	NC(=O)C1C[C](O)CO1 + hydrogen atom, [H]	97.4
C-H	NC(=O)C1[CH]C(O)CO1 + hydrogen atom, [H]	100.5
C-N	amino radical, [NH2] + O=[C]C1CC(O)CO1	102.3
O-H	NC(=O)C1CC([O])CO1 + hydrogen atom, [H]	106.6
N-H	[NH]C(=O)C1CC(O)CO1 + hydrogen atom, [H]	115.0

NC(=O)C1COC(F)C1

bond	radicals formed	bond dissociation enthalpy (kcal/mol)
C-C	N[C]=O + FC1C[CH]CO1	85.4
C-H	NC(=O)[C]1COC(F)C1 + hydrogen atom, [H]	92.6
C-H	NC(=O)C1[CH]OC(F)C1 + hydrogen atom, [H]	96.0
C-H	NC(=O)C1[CH]C(F)OC1 + hydrogen atom, [H]	99.7
C-N	amino radical, [NH2] + O=[C]C1COC(F)C1	100.0
C-H	NC(=O)C1CO[C](F)C1 + hydrogen atom, [H]	101.2
N-H	[NH]C(=O)C1COC(F)C1 + hydrogen atom, [H]	112.4
C-F	NC(=O)C1C[CH]OC1 + fluorine atom, [F]	117.3

NC1CC(Br)CO1

bond	radicals formed	bond dissociation enthalpy (kcal/mol)
C-Br	NC1C[CH]CO1 + bromine atom, [Br]	68.9
C-H	NC1CC(Br)[CH]O1 + hydrogen atom, [H]	86.4
C-N	amino radical, [NH2] + BrC1C[CH]OC1	88.6
C-H	N[C]1CC(Br)CO1 + hydrogen atom, [H]	94.6
C-H	NC1[CH]C(Br)CO1 + hydrogen atom, [H]	97.0
C-H	NC1C[C](Br)CO1 + hydrogen atom, [H]	97.2
N-H	[NH]C1CC(Br)CO1 + hydrogen atom, [H]	102.8

NC1CC(C(=O)O)CO1

bond	radicals formed	bond dissociation enthalpy (kcal/mol)
C-N	amino radical, [NH2] + O=C(O)C1C[CH]OC1	88.4
C-C	NC1C[CH]CO1 + O=[C]O	90.2
C-H	NC1C[C](C(=O)O)CO1 + hydrogen atom, [H]	90.3
C-H	NC1CC(C(=O)O)[CH]O1 + hydrogen atom, [H]	92.6
C-H	N[C]1CC(C(=O)O)CO1 + hydrogen atom, [H]	94.7
C-H	NC1[CH]C(C(=O)O)CO1 + hydrogen atom, [H]	100.1
N-H	[NH]C1CC(C(=O)O)CO1 + hydrogen atom, [H]	102.6
C-O	NC1CC([C]=O)CO1 + hydroxyl radical, [OH]	109.6
O-H	NC1CC(C([O])=O)CO1 + hydrogen atom, [H]	109.8

NC1CC(C=O)CO1

bond	radicals formed	bond dissociation enthalpy (kcal/mol)
C-C	NC1C[CH]CO1 + formyl radical, [CH]=O	81.9
C-H	NC1C[C](C=O)CO1 + hydrogen atom, [H]	88.2
C-N	amino radical, [NH2] + O=CC1C[CH]OC1	89.1
C-H	NC1CC([C]=O)CO1 + hydrogen atom, [H]	90.5
C-H	NC1CC(C=O)[CH]O1 + hydrogen atom, [H]	92.9
C-H	N[C]1CC(C=O)CO1 + hydrogen atom, [H]	94.8
C-H	NC1[CH]C(C=O)CO1 + hydrogen atom, [H]	101.4
N-H	[NH]C1CC(C=O)CO1 + hydrogen atom, [H]	103.6